## Calculated enthalpies of isomers (isolated molecules, 298.15 K)

### C12H22O2S (±0.011 eV)

isomer                                    relative enthalpy (eV)
C=C[C@@H](C[C@H](C=C)S(C)(=O)=O)C(C)(C)C  0.000
C=C[C@H](C[C@H](C=C)C(C)(C)C)S(C)(=O)=O   0.045

### C8H10O2 (±0.009 eV)

isomer                        relative enthalpy (eV)
C#C[C@@H]1C[C@@H](C(C)=O)CO1  0.000
C#C[C@@H]1C[C@H](C(C)=O)CO1   0.021

### C12H16OS (±0.03 eV)

isomer                              relative enthalpy (eV)
CC(C)CC(=O)SCc1ccccc1               0.000
CC(C)(C)c1cccc(C(=O)CS)c1           0.205
CS[C@@H]1CCC[C@H](c2ccccc2)O1       0.520
COC[C@@H]1C=CCC[C@H]1c1cccs1        1.395
C[S@@](=O)[C@@H]1CC[C@H]1Cc1ccccc1  1.649

### C10H16O (±0.02 eV)

isomer                      relative enthalpy (eV)
C=CC[C@H]1CC[C@H](C=O)CC1   0.000
O=C[C@H]1CC[C@H](C2CC2)CC1  0.252
CC#C[C@H]1CC[C@H](CO)CC1    0.853
C#C[C@H]1CC[C@H](CCO)CC1    1.032
CC#C[C@@H]1CC[C@H](CCO)C1   1.111
CC#C[C@H]1CC[C@H](OC)CC1    1.205
C#CC[C@@H]1CC[C@H](CCO)C1   1.264
C#CC[C@@H]1CC[C@H](COC)C1   1.646

### C9H17N7O4 (±0.013 eV)

isomer                                              relative enthalpy (eV)
CCO[C@@H]1NC[C@](NCn2ncnn2)([N+](=O)[O-])C[C@H]1O   0.000
CCO[C@@H]1NC[C@@](NCn2ncnn2)([N+](=O)[O-])C[C@H]1O  0.026
CCO[C@@H]1NC[C@](NCn2ncnn2)([N+](=O)[O-])C[C@@H]1O  0.059

### C8H10O3S2 (±0.01 eV)

isomer                    relative enthalpy (eV)
CS(=O)(=O)CO/C=C\c1cccs1  0.000
CS(=O)(=O)CO/C=C/c1cccs1  0.098